Enthalpies of isomers (calculated, isolated molecules, 298.15 K):

C9H11NS (±2 kJ/mol):

isomer: ΔH relative to the lowest isomer listed (kJ/mol)
Cc1ccc(CC(N)=S)cc1: 0
NC(=S)CCc1ccccc1: 7
Nc1cccc(/C=C/CS)c1: 62
N#CCCCCc1cccs1: 62
CS/C=C/c1cccc(N)c1: 69
Cc1ccc(C/N=C\S)cc1: 76
NC/C=C/c1cccc(S)c1: 88
SC/N=C/Cc1ccccc1: 92
C=Cc1cccc(NCS)c1: 92
SC/C=N/Cc1ccccc1: 92
C=CCc1cccnc1SC: 94
C=CCNc1cccc(S)c1: 107

C10H12ClP (±0.9 kJ/mol):

CP(C)/C=C/c1ccc(Cl)cc1: 0
CP(C)/C=C\c1ccc(Cl)cc1: 10

C10H12O (±0.9 kJ/mol):

C#CC/C=C/C=C/CC(C)=O: 0
C#CC/C=C/C=C\CC(C)=O: 2
C#CC/C=C\C=C\CC(C)=O: 8
C#CC/C=C\C=C/CC(C)=O: 10

C14H16O (±1 kJ/mol):

C=C(C)/C=C/C=C/c1ccc(OC)cc1: 0
C=C(C)/C=C/C=C\c1ccc(OC)cc1: 10
C=C(C)/C=C\C=C\c1ccc(OC)cc1: 17
C=C(C)/C=C\C=C/c1ccc(OC)cc1: 27

C11H9FN2O3S (±1.2 kJ/mol):

C=C(S)c1ccncc1C(=O)[C@@H](C#N)O[C@@H](O)F: 0
C=C(S)c1ccncc1C(=O)[C@@H](C#N)O[C@H](O)F: 6

C8H5NO (±1.9 kJ/mol):

N#Cc1cccc(C=O)c1: 0
C#Cc1ccncc1C=O: 167
C#Cc1cccnc1C=O: 169
N#CC1=C[C@@H]1c1ccco1: 296
C#Cc1cc(C#CC)on1: 423
C#CCc1cc(C#C)no1: 440

C12H12F3NO2 (±1.2 kJ/mol):

C=C(CO/C=C\c1ccc(N)cc1)OC(F)(F)F: 0
C=C(CO/C=C/c1ccc(N)cc1)OC(F)(F)F: 2

C11H12N2O2 (±1 kJ/mol):

Cc1ccc([C@@H]2C(=O)NC(=O)[C@H]2N)cc1: 0
Cc1ccc([C@@H]2C(=O)NC(=O)[C@@H]2N)cc1: 4